Tautomeric equilibria, computed (gas phase, 298.15 K, from a machine-learned potential, ±2 kJ/mol)

{"tautomer_a": "O=NOC=C(O)NCF", "tautomer_b": "O=NOCC(=O)NCF", "delta_h_a_to_b_kj_per_mol": -92.0, "delta_g_a_to_b_kj_per_mol": -92.5}
{"tautomer_a": "O=NOCC(O)=NCF", "tautomer_b": "O=NOCC(=O)NCF", "delta_h_a_to_b_kj_per_mol": -59.5, "delta_g_a_to_b_kj_per_mol": -61.0}
{"tautomer_a": "[N-]=[N+]=CC=C(O)NCC1CC1", "tautomer_b": "[N-]=[N+]=CCC(=O)NCC1CC1", "delta_h_a_to_b_kj_per_mol": -76.3, "delta_g_a_to_b_kj_per_mol": -78.1}
{"tautomer_a": "[N-]=[N+]=CCC(O)=NCC1CC1", "tautomer_b": "[N-]=[N+]=CCC(=O)NCC1CC1", "delta_h_a_to_b_kj_per_mol": -58.5, "delta_g_a_to_b_kj_per_mol": -59.9}
{"tautomer_a": "[N-]=[N+]=CC=C(O)NCCc1ccccc1", "tautomer_b": "[N-]=[N+]=CCC(=O)NCCc1ccccc1", "delta_h_a_to_b_kj_per_mol": -90.1, "delta_g_a_to_b_kj_per_mol": -90.1}
{"tautomer_a": "[N-]=[N+]=CCC(O)=NCCc1ccccc1", "tautomer_b": "[N-]=[N+]=CCC(=O)NCCc1ccccc1", "delta_h_a_to_b_kj_per_mol": -63.5, "delta_g_a_to_b_kj_per_mol": -62.3}
{"tautomer_a": "[N-]=[N+]=NC(=O)C=C(O)NCBr", "tautomer_b": "[N-]=[N+]=NC(=O)CC(=O)NCBr", "delta_h_a_to_b_kj_per_mol": -21.0, "delta_g_a_to_b_kj_per_mol": -24.5}
{"tautomer_a": "[N-]=[N+]=NC(O)=CC(O)=NCBr", "tautomer_b": "[N-]=[N+]=NC(=O)CC(=O)NCBr", "delta_h_a_to_b_kj_per_mol": -75.3, "delta_g_a_to_b_kj_per_mol": -80.0}
{"tautomer_a": "[N-]=[N+]=NC(O)=CC(=O)NCBr", "tautomer_b": "[N-]=[N+]=NC(=O)CC(=O)NCBr", "delta_h_a_to_b_kj_per_mol": -27.3, "delta_g_a_to_b_kj_per_mol": -30.9}
{"tautomer_a": "[N-]=[N+]=NC(=O)CC(O)=NCBr", "tautomer_b": "[N-]=[N+]=NC(=O)CC(=O)NCBr", "delta_h_a_to_b_kj_per_mol": -62.6, "delta_g_a_to_b_kj_per_mol": -63.1}
{"tautomer_a": "[N-]=[N+]=NC(=O)CC(=O)NC=CO", "tautomer_b": "[N-]=[N+]=NC(=O)CC(=O)NCC=O", "delta_h_a_to_b_kj_per_mol": -12.8, "delta_g_a_to_b_kj_per_mol": -16.8}
{"tautomer_a": "[N-]=[N+]=NC(O)=CC(O)=NC=CO", "tautomer_b": "[N-]=[N+]=NC(=O)CC(=O)NCC=O", "delta_h_a_to_b_kj_per_mol": -96.1, "delta_g_a_to_b_kj_per_mol": -101.1}
{"tautomer_a": "[N-]=[N+]=NC(=O)C=C(O)NC=CO", "tautomer_b": "[N-]=[N+]=NC(=O)CC(=O)NCC=O", "delta_h_a_to_b_kj_per_mol": -49.1, "delta_g_a_to_b_kj_per_mol": -54.2}
{"tautomer_a": "[N-]=[N+]=NC(O)=CC(O)=NCC=O", "tautomer_b": "[N-]=[N+]=NC(=O)CC(=O)NCC=O", "delta_h_a_to_b_kj_per_mol": -86.6, "delta_g_a_to_b_kj_per_mol": -87.2}
{"tautomer_a": "[N-]=[N+]=NCC(=O)NC=CO", "tautomer_b": "[N-]=[N+]=NCC(=O)NCC=O", "delta_h_a_to_b_kj_per_mol": -16.2, "delta_g_a_to_b_kj_per_mol": -21.0}
{"tautomer_a": "[N-]=[N+]=NC=C(O)NC=CO", "tautomer_b": "[N-]=[N+]=NCC(=O)NCC=O", "delta_h_a_to_b_kj_per_mol": -112.7, "delta_g_a_to_b_kj_per_mol": -115.5}
{"tautomer_a": "[N-]=[N+]=NC=C(O)NCC=O", "tautomer_b": "[N-]=[N+]=NCC(=O)NCC=O", "delta_h_a_to_b_kj_per_mol": -89.6, "delta_g_a_to_b_kj_per_mol": -91.2}
{"tautomer_a": "[N-]=[N+]=NCC(O)=NC=CO", "tautomer_b": "[N-]=[N+]=NCC(=O)NCC=O", "delta_h_a_to_b_kj_per_mol": -70.0, "delta_g_a_to_b_kj_per_mol": -72.8}